Relaxed molecules: calculated positions (Å); atoms in no particular order

H1: at (-0.946, -0.497, -3.526)
C2: at (0.354, -1.397, -0.420)
H3: at (-0.789, -3.173, -0.120)
O4: at (1.486, -1.043, -0.591)
H5: at (0.110, 2.454, -1.483)
O6: at (-0.219, 0.680, 1.301)
C7: at (0.405, 0.869, 2.564)
C8: at (-0.099, -2.541, 0.433)
H9: at (-0.541, 1.320, -3.561)
H10: at (0.762, -3.110, 0.762)
C11: at (-0.468, 0.393, -1.684)
C12: at (-0.090, 1.561, -0.909)
H13: at (0.032, 0.087, 3.216)
O14: at (-0.719, -0.793, -0.998)
H15: at (0.143, 1.843, 2.980)
H16: at (1.488, 0.787, 2.472)
H17: at (0.350, 2.617, 0.857)
C18: at (0.039, 1.674, 0.418)
H19: at (-0.633, -2.135, 1.291)
C20: at (-0.663, 0.403, -3.004)

SMILES: C=C(/C=C\OC)OC(C)=O


O1: at (-0.351, -0.837, 0.344)
C2: at (-0.266, 3.305, 0.646)
H3: at (2.449, -1.926, 0.591)
O4: at (-0.425, -3.660, -1.716)
C5: at (-0.283, 0.539, 0.383)
H6: at (-0.365, -0.978, -1.720)
H7: at (-0.258, 4.380, 0.747)
O8: at (1.926, -2.490, 0.017)
H9: at (-1.373, 2.973, 2.458)
C10: at (0.017, -1.501, -0.837)
C11: at (0.350, 2.699, -0.439)
H12: at (0.848, 3.301, -1.185)
O13: at (-1.401, -3.179, 0.228)
C14: at (-0.903, 1.134, 1.478)
C15: at (-0.622, -2.897, -0.815)
C16: at (-0.891, 2.514, 1.607)
N17: at (1.452, -1.576, -0.978)
H18: at (0.876, 0.854, -1.404)
H19: at (-1.388, 0.506, 2.212)
H20: at (-1.376, -2.416, 0.821)
H21: at (1.634, -2.061, -1.853)
C22: at (0.354, 1.312, -0.580)

SMILES: O=C(O)[C@H](NO)Oc1ccccc1